Vibrations of C[C@@H](c1nncc(C(F)(F)F)n1)[C@@H]1CCC[C@@H](N)C1, C12H17F3N4, calculated (gas phase, harmonic)

Frequencies (harmonic, cm-1): 17, 25, 31, 55, 98, 116, 122, 158, 179, 214, 230, 236, 263, 275, 301, 315, 334, 356, 368, 404, 427, 440, 479, 489, 527, 558, 586, 651, 663, 690, 720, 761, 792, 831, 838, 848, 892, 897, 907, 922, 937, 944, 1000, 1013, 1023, 1046, 1061, 1077, 1086, 1090, 1113, 1126, 1138, 1146, 1174, 1178, 1214, 1218, 1230, 1242, 1276, 1288, 1305, 1316, 1346, 1363, 1370, 1375, 1388, 1392, 1402, 1407, 1411, 1416, 1430, 1453, 1481, 1484, 1491, 1501, 1506, 1513, 1582, 1600, 1656, 2968, 3003, 3014, 3024, 3040, 3043, 3044, 3059, 3063, 3065, 3073, 3093, 3116, 3138, 3228, 3495, 3581
Zero-point energy: 184.2 kcal/mol
Entropy at 298.15 K (vibrations below 60 cm^-1 counted as 60): 562.6 J/(mol K)
Rotational constants (GHz): 0.639, 0.200, 0.187